# Bond lengths and angles (calculated, gas phase, atoms numbered as in the SMILES, hydrogens last)

## C#Cc1cnsc1

bond,length (Å)
C1#C2,1.207
C2-C3,1.423
C3:C4,1.425
C4:N5,1.315
N5:S6,1.645
S6:C7,1.693
C7:C3,1.376
C1-H8,1.062
C4-H9,1.080
C7-H10,1.077

angle,value (degrees)
C1-C2-C3,179.0
C2-C3-C4,124.7
C2-C3-C7,125.7
C4-C3-C7,109.6
C3-C4-N5,116.5
C4-N5-S6,109.1
N5-S6-C7,95.8
S6-C7-C3,109.0

## CN[C@@H]1C[C@@H](B(O)O)C[C@@H]2CC[C@@H](P(C)C)C[C@]21OC(=O)C1CC1

bond,length (Å)
C1-N2,1.451
N2-C3,1.449
C3-C4,1.533
C4-C5,1.536
C5-B6,1.584
B6-O7,1.363
B6-O8,1.369
C5-C9,1.532
C9-C10,1.528
C10-C11,1.525
C11-C12,1.525
C12-C13,1.528
C13-P14,1.852
P14-C15,1.840
P14-C16,1.838
C13-C17,1.528
C17-C18,1.523
C18-O19,1.469
O19-C20,1.338
C20=O21,1.209
C20-C22,1.482
C22-C23,1.513
C23-C24,1.490
C18-C3,1.540
C24-C22,1.510
C18-C10,1.540
C1-H25,1.096
C1-H26,1.088
C1-H27,1.091
N2-H28,1.010
C3-H29,1.099
C4-H30,1.093
C4-H31,1.088
C5-H32,1.098
O7-H33,0.960
O8-H34,0.957
C9-H35,1.092
C9-H36,1.096
C10-H37,1.097
C11-H38,1.093
C11-H39,1.093
C12-H40,1.095
C12-H41,1.091
C13-H42,1.098
C15-H43,1.089
C15-H44,1.090
C15-H45,1.092
C16-H46,1.092
C16-H47,1.090
C16-H48,1.088
C17-H49,1.095
C17-H50,1.085
C22-H51,1.078
C23-H52,1.079
C23-H53,1.079
C24-H54,1.078
C24-H55,1.079

angle,value (degrees)
C1-N2-C3,114.4
N2-C3-C4,116.9
N2-C3-C18,113.0
C4-C3-C18,109.9
C3-C4-C5,110.3
C4-C5-B6,111.8
C4-C5-C9,110.2
B6-C5-C9,113.9
C5-B6-O7,118.9
C5-B6-O8,124.0
O7-B6-O8,117.0
C5-C9-C10,112.5
C9-C10-C11,111.6
C9-C10-C18,111.0

## CN[C@@H]1C[C@@H](B(O)O)C[C@@H]2CC[C@H](P(C)C)C[C@@]21OC(=O)C1CC1

bond,length (Å)
C1-N2,1.453
N2-C3,1.455
C3-C4,1.530
C4-C5,1.528
C5-B6,1.578
B6-O7,1.369
B6-O8,1.369
C5-C9,1.528
C9-C10,1.528
C10-C11,1.531
C11-C12,1.527
C12-C13,1.527
C13-P14,1.856
P14-C15,1.840
P14-C16,1.839
C13-C17,1.531
C17-C18,1.528
C18-O19,1.477
O19-C20,1.335
C20=O21,1.211
C20-C22,1.481
C22-C23,1.514
C23-C24,1.488
C18-C3,1.535
C24-C22,1.509
C18-C10,1.540
C1-H25,1.089
C1-H26,1.099
C1-H27,1.088
N2-H28,1.011
C3-H29,1.105
C4-H30,1.089
C4-H31,1.092
C5-H32,1.098
O7-H33,0.958
O8-H34,0.958
C9-H35,1.093
C9-H36,1.091
C10-H37,1.095
C11-H38,1.091
C11-H39,1.092
C12-H40,1.091
C12-H41,1.092
C13-H42,1.098
C15-H43,1.090
C15-H44,1.090
C15-H45,1.090
C16-H46,1.090
C16-H47,1.090
C16-H48,1.090
C17-H49,1.086
C17-H50,1.093
C22-H51,1.078
C23-H52,1.079
C23-H53,1.079
C24-H54,1.078
C24-H55,1.079

angle,value (degrees)
C1-N2-C3,112.9
N2-C3-C4,109.0
N2-C3-C18,112.4
C4-C3-C18,111.4
C3-C4-C5,112.5
C4-C5-B6,113.4
C4-C5-C9,109.0
B6-C5-C9,113.7
C5-B6-O7,118.6
C5-B6-O8,118.2
O7-B6-O8,123.2
C5-C9-C10,111.1
C9-C10-C11,112.1
C9-C10-C18,112.5

## C=Cn1c(OC)cc(N(O)C(F)F)c1C(F)(F)F

bond,length (Å)
C1=C2,1.332
C2-N3,1.411
N3:C4,1.372
C4-O5,1.338
O5-C6,1.423
C4:C7,1.372
C7:C8,1.424
C8-N9,1.414
N9-O10,1.426
N9-C11,1.414
C11-F12,1.363
C11-F13,1.344
C8:C14,1.373
C14-C15,1.483
C15-F16,1.347
C15-F17,1.331
C15-F18,1.343
C14:N3,1.392
C1-H19,1.075
C1-H20,1.078
C2-H21,1.077
C6-H22,1.090
C6-H23,1.090
C6-H24,1.084
C7-H25,1.074
O10-H26,0.962
C11-H27,1.088

angle,value (degrees)
C1-C2-N3,126.9
C2-N3-C4,128.1
C2-N3-C14,124.4
C4-N3-C14,107.5
N3-C4-O5,118.6
N3-C4-C7,110.1
O5-C4-C7,131.2
C4-O5-C6,113.7
C4-C7-C8,106.1
C7-C8-N9,127.2
C7-C8-C14,108.1
N9-C8-C14,124.7
C8-N9-O10,111.0
C8-N9-C11,115.0

## C#CCC(=O)/N=C/C1CCC1

bond,length (Å)
C1#C2,1.204
C2-C3,1.460
C3-C4,1.521
C4=O5,1.206
C4-N6,1.401
N6=C7,1.271
C7-C8,1.482
C8-C9,1.556
C9-C10,1.545
C10-C11,1.545
C11-C8,1.538
C1-H12,1.061
C3-H13,1.087
C3-H14,1.091
C7-H15,1.094
C8-H16,1.092
C9-H17,1.087
C9-H18,1.089
C10-H19,1.087
C10-H20,1.089
C11-H21,1.087
C11-H22,1.088

angle,value (degrees)
C1-C2-C3,178.6
C2-C3-C4,111.9
C3-C4-O5,122.7
C3-C4-N6,113.7
O5-C4-N6,123.4
C4-N6-C7,118.4
N6-C7-C8,122.3
C7-C8-C9,116.5
C7-C8-C11,119.7
C9-C8-C11,88.5
C8-C9-C10,87.7
C9-C10-C11,88.7
C10-C11-C8,88.3

## C#CCC(=O)/N=C\C1CCC1

bond,length (Å)
C1#C2,1.205
C2-C3,1.460
C3-C4,1.524
C4=O5,1.207
C4-N6,1.396
N6=C7,1.271
C7-C8,1.486
C8-C9,1.549
C9-C10,1.543
C10-C11,1.543
C11-C8,1.552
C1-H12,1.062
C3-H13,1.087
C3-H14,1.091
C7-H15,1.091
C8-H16,1.089
C9-H17,1.087
C9-H18,1.091
C10-H19,1.088
C10-H20,1.087
C11-H21,1.090
C11-H22,1.086

angle,value (degrees)
C1-C2-C3,178.4
C2-C3-C4,111.6
C3-C4-O5,122.5
C3-C4-N6,113.8
O5-C4-N6,123.5
C4-N6-C7,121.6
N6-C7-C8,127.8
C7-C8-C9,117.6
C7-C8-C11,116.8
C9-C8-C11,87.5
C8-C9-C10,88.5
C9-C10-C11,88.0
C10-C11-C8,88.4